Bonds broken and formed, calculated (isolated molecules, 298.15 K, bond dissociation enthalpies in kJ/mol, from a machine-learned potential, ±3 kJ/mol)

COC(=O)CC(=O)c1cccc(C(C)C)c1 + hydrogen, [H][H] → methane, C + CCc1cccc(C(=O)CC(=O)OC)c1: ΔH -46.9 kJ/mol
  broken: C-C in COC(=O)CC(=O)c1cccc(C(C)C)c1 322.8, H-H in hydrogen, [H][H] 435.4
  formed: C-H in methane, C 438.0, C-H in CCc1cccc(C(=O)CC(=O)OC)c1 367.1

COC(=O)CC(=O)c1cccc(C(F)(F)F)c1 + hydrogen bromide, Br → COC(=O)CC(=O)c1cccc(Br)c1 + fluoroform, FC(F)F: ΔH 36.2 kJ/mol
  broken: C-C in COC(=O)CC(=O)c1cccc(C(F)(F)F)c1 459.2, Br-H in hydrogen bromide, Br 364.7
  formed: C-Br in COC(=O)CC(=O)c1cccc(Br)c1 341.6, C-H in fluoroform, FC(F)F 446.1

COC(=O)CC(=O)c1cccc(CO)c1 + hydrogen, [H][H] → methyl acetate, COC(C)=O + O=Cc1cccc(CO)c1: ΔH -27.8 kJ/mol
  broken: C-C in COC(=O)CC(=O)c1cccc(CO)c1 329.7, H-H in hydrogen, [H][H] 435.4
  formed: C-H in methyl acetate, COC(C)=O 412.1, C-H in O=Cc1cccc(CO)c1 380.8

COC(=O)CC(=O)c1cccc(F)c1 + hydrogen fluoride, F → O=C(CF)c1cccc(F)c1 + methyl formate, COC=O: ΔH 87.7 kJ/mol
  broken: C-C in COC(=O)CC(=O)c1cccc(F)c1 361.4, F-H in hydrogen fluoride, F 570.3
  formed: C-F in O=C(CF)c1cccc(F)c1 428.1, C-H in methyl formate, COC=O 415.9